# Deprotonation enthalpies of O=CCC=CCCl (computed, isolated molecules, 298.15 K, ±0.019 eV)

ion formed: atom; deprotonation enthalpy (eV)
O=C[CH-]C=CCCl: C; 14.821